Conformers, computed (isolated molecules, atoms numbered as in the SMILES, hydrogens last, ±0.4 kJ/mol)

O=C[C@H]([C@H](O)F)[C@@]1(O)CCC[C@H](F)CC1

{"conformer": "1", "shape": "O1-C2-C3-C4 -22°; C2-C3-C4-O5 54°; C3-C4-O5-H19 -49°; C2-C3-C7-O8 -62°; C3-C7-O8-H20 179°; hydrogen bond O5-H···O1 1.90 Å", "relative_energy_kj_per_mol": 0.00}
{"conformer": "2", "shape": "O1-C2-C3-C4 -97°; C2-C3-C4-O5 -67°; C3-C4-O5-H19 -35°; C2-C3-C7-O8 62°; C3-C7-O8-H20 -180°; hydrogen bond O5-H···O8 1.86 Å", "relative_energy_kj_per_mol": 5.28}
{"conformer": "3", "shape": "O1-C2-C3-C4 170°; C2-C3-C4-O5 57°; C3-C4-O5-H19 174°; C2-C3-C7-O8 -68°; C3-C7-O8-H20 55°; hydrogen bond O8-H···O1 2.03 Å", "relative_energy_kj_per_mol": 6.29}
{"conformer": "4", "shape": "O1-C2-C3-C4 152°; C2-C3-C4-O5 68°; C3-C4-O5-H19 177°; C2-C3-C7-O8 -59°; C3-C7-O8-H20 58°; hydrogen bond O8-H···O1 1.96 Å", "relative_energy_kj_per_mol": 8.13}
{"conformer": "5", "shape": "O1-C2-C3-C4 11°; C2-C3-C4-O5 -69°; C3-C4-O5-H19 71°; C2-C3-C7-O8 -63°; C3-C7-O8-H20 -89°; hydrogen bond O5-H···O1 2.18 Å", "relative_energy_kj_per_mol": 16.20}

O=C[C@H]([C@@H](O)F)[C@]1(O)CCC[C@@H](F)CC1

{"conformer": "1", "shape": "O1-C2-C3-C4 31°; C2-C3-C4-O5 -60°; C3-C4-O5-H19 52°; C2-C3-C7-O8 55°; C3-C7-O8-H20 53°; hydrogen bond O5-H···O1 1.91 Å; hydrogen bond O8-H···O5 2.11 Å", "relative_energy_kj_per_mol": 0.00}
{"conformer": "2", "shape": "O1-C2-C3-C4 -141°; C2-C3-C4-O5 170°; C3-C4-O5-H19 43°; C2-C3-C7-O8 165°; C3-C7-O8-H20 158°; hydrogen bond O5-H···O8 1.81 Å", "relative_energy_kj_per_mol": 4.72}
{"conformer": "3", "shape": "O1-C2-C3-C4 -126°; C2-C3-C4-O5 179°; C3-C4-O5-H19 30°; C2-C3-C7-O8 -174°; C3-C7-O8-H20 81°; hydrogen bond O5-H···O8 1.83 Å", "relative_energy_kj_per_mol": 7.41}
{"conformer": "4", "shape": "O1-C2-C3-C4 114°; C2-C3-C4-O5 -70°; C3-C4-O5-H19 -21°; C2-C3-C7-O8 58°; C3-C7-O8-H20 -67°; hydrogen bond O5-H···O8 1.83 Å; hydrogen bond O8-H···O1 2.02 Å", "relative_energy_kj_per_mol": 8.08}
{"conformer": "5", "shape": "O1-C2-C3-C4 32°; C2-C3-C4-O5 -62°; C3-C4-O5-H19 54°; C2-C3-C7-O8 52°; C3-C7-O8-H20 55°; hydrogen bond O5-H···O1 1.92 Å; hydrogen bond O8-H···O5 2.15 Å", "relative_energy_kj_per_mol": 10.63}

CN(C)C[C@H](Br)[S@](C)=O

{"conformer": "1", "shape": "C1-N2-C4-C5 157°; N2-C4-C5-Br6 -77°; C4-C5-S7-C8 54°", "relative_energy_kj_per_mol": 0.00}
{"conformer": "2", "shape": "C1-N2-C4-C5 -67°; N2-C4-C5-Br6 -58°; C4-C5-S7-C8 176°", "relative_energy_kj_per_mol": 2.89}
{"conformer": "3", "shape": "C1-N2-C4-C5 62°; N2-C4-C5-Br6 171°; C4-C5-S7-C8 37°", "relative_energy_kj_per_mol": 3.56}

CN(C)C[C@H](Br)[S@@](C)=O

{"conformer": "1", "shape": "C1-N2-C4-C5 169°; N2-C4-C5-Br6 -62°; C4-C5-S7-C8 -169°", "relative_energy_kj_per_mol": 0.00}
{"conformer": "2", "shape": "C1-N2-C4-C5 -171°; N2-C4-C5-Br6 167°; C4-C5-S7-C8 57°", "relative_energy_kj_per_mol": 1.06}
{"conformer": "3", "shape": "C1-N2-C4-C5 73°; N2-C4-C5-Br6 -93°; C4-C5-S7-C8 -164°", "relative_energy_kj_per_mol": 3.16}
{"conformer": "4", "shape": "C1-N2-C4-C5 -65°; N2-C4-C5-Br6 -90°; C4-C5-S7-C8 -167°", "relative_energy_kj_per_mol": 4.33}
{"conformer": "5", "shape": "C1-N2-C4-C5 -168°; N2-C4-C5-Br6 43°; C4-C5-S7-C8 -159°", "relative_energy_kj_per_mol": 5.36}

O=C(CC1CC1)NCF

{"conformer": "1", "shape": "O1-C2-C3-C4 6°; C2-C3-C4-C5 88°; O1-C2-N7-C8 -169°; C2-N7-C8-F9 76°", "relative_energy_kj_per_mol": 0.00}
{"conformer": "2", "shape": "O1-C2-C3-C4 -4°; C2-C3-C4-C5 -158°; O1-C2-N7-C8 -166°; C2-N7-C8-F9 74°", "relative_energy_kj_per_mol": 0.57}
{"conformer": "3", "shape": "O1-C2-C3-C4 -97°; C2-C3-C4-C5 145°; O1-C2-N7-C8 168°; C2-N7-C8-F9 -83°", "relative_energy_kj_per_mol": 1.15}
{"conformer": "4", "shape": "O1-C2-C3-C4 97°; C2-C3-C4-C5 -77°; O1-C2-N7-C8 167°; C2-N7-C8-F9 -77°", "relative_energy_kj_per_mol": 1.19}
{"conformer": "5", "shape": "O1-C2-C3-C4 -89°; C2-C3-C4-C5 -27°; O1-C2-N7-C8 -176°; C2-N7-C8-F9 80°", "relative_energy_kj_per_mol": 2.68}

C=C[C@H](S/C=C/c1cccs1)C(=C)C

{"conformer": "1", "shape": "C1-C2-C3-S4 -119°; C2-C3-S4-C5 -72°; C3-S4-C5-C6 145°; C5-C6-C7-C8 174°; C2-C3-C12-C13 3°", "relative_energy_kj_per_mol": 0.00}
{"conformer": "2", "shape": "C1-C2-C3-S4 -114°; C2-C3-S4-C5 60°; C3-S4-C5-C6 142°; C5-C6-C7-C8 173°; C2-C3-C12-C13 -127°", "relative_energy_kj_per_mol": 0.78}
{"conformer": "3", "shape": "C1-C2-C3-S4 -117°; C2-C3-S4-C5 -180°; C3-S4-C5-C6 177°; C5-C6-C7-C8 180°; C2-C3-C12-C13 -126°", "relative_energy_kj_per_mol": 1.44}
{"conformer": "4", "shape": "C1-C2-C3-S4 142°; C2-C3-S4-C5 175°; C3-S4-C5-C6 174°; C5-C6-C7-C8 -178°; C2-C3-C12-C13 -113°", "relative_energy_kj_per_mol": 2.57}
{"conformer": "5", "shape": "C1-C2-C3-S4 1°; C2-C3-S4-C5 -71°; C3-S4-C5-C6 -177°; C5-C6-C7-C8 1°; C2-C3-C12-C13 19°", "relative_energy_kj_per_mol": 5.95}